## Electron affinities of radicals, calculated (gas phase, 298.15 K, machine-learned potential, ±2 kJ/mol)

radical                     anion                        electron affinity (kJ/mol)
[O]C(=O)c1nc(Cc2ccccc2)cs1  O=C([O-])c1nc(Cc2ccccc2)cs1  382
N#C[CH]C1CC1C=COC(F)(F)F    N#C[CH-]C1CC1C=COC(F)(F)F    170
C=CC=C(B([O])O)C(=O)C(F)F   C=CC=C(B([O-])O)C(=O)C(F)F   351